# Geometry (computed, gas phase, Å, at the energy minimum)

24
C8H13F2N
N 0.2223 -0.8691 1.5734
F 1.2521 -1.6774 -2.2634
H -1.1808 -2.2156 2.3273
H -1.8360 -0.5917 2.0398
C 0.3844 -1.5069 -1.2274
C 0.4191 0.1269 0.5941
H 1.7396 -0.1358 2.8069
H -0.3594 2.5772 -0.5134
H 0.1098 0.3878 3.2854
C 0.4521 -0.1035 -0.7252
H -1.5006 -1.6728 0.6760
H 0.6688 3.1734 -1.8880
H 0.6176 -2.2404 -0.4596
C -1.1511 -1.3596 1.6550
H 0.6384 -1.2809 3.5731
F -0.8591 -1.7956 -1.7263
C 0.0888 2.3647 -1.4715
C 0.6999 -0.4457 2.8786
H -0.6352 1.6975 -3.4722
H 0.5536 1.1444 0.9561
H 1.4228 0.8773 -2.3933
C -0.6842 1.4877 -2.4153
H -1.6252 1.0914 -2.0656
C 0.5625 0.9667 -1.7444
SMILES: CN(C)/C=C(\C(F)F)C1CC1

32
C13H16O3
O 2.1142 -0.2989 -0.6523
C -1.8316 -0.5963 -2.6016
C -2.7827 -0.5925 -3.6151
O 4.0634 -0.2951 1.1366
H 3.2538 1.5267 1.5959
H -0.8846 -1.1005 -2.7488
H -1.4847 0.1945 0.6682
C 2.2436 -0.0004 2.7060
C -0.0710 1.2250 -0.5642
C 2.9423 0.4887 1.4528
H 0.4037 1.1301 -1.5384
C -1.0294 0.0723 -0.3150
C 2.0586 -1.4754 2.9103
H -5.2060 1.1938 -2.0650
H 2.7824 -0.5211 4.7891
C -3.3069 0.6855 -1.2075
C -4.0005 0.0529 -3.4262
O 0.9468 1.2778 0.4555
H 1.1385 -1.8110 3.3631
H -4.7420 0.0538 -4.2124
C 3.0386 -0.7095 3.7581
C -2.0847 0.0396 -1.3859
H 3.8593 -0.7266 0.2973
H 4.0847 -0.8708 3.5518
H 2.4772 -2.1316 2.1620
H -3.5155 1.1799 -0.2670
H -0.4638 -0.8591 -0.3136
C 1.9687 0.4406 0.2927
C -4.2609 0.6927 -2.2198
H 1.4464 0.6479 3.0405
H -0.5827 2.1814 -0.4977
H -2.5751 -1.0945 -4.5494
SMILES: O=C(OCCc1ccccc1)[C@H](O)C1CC1

26
C11H12OS2
H -0.3238 1.9897 -0.2951
C -0.0560 -2.7406 0.5173
C 1.7451 1.8820 2.6121
H 1.7382 2.0330 3.6626
S 0.6246 2.1905 -2.4951
C -1.1972 -0.8073 -0.3347
H -1.7939 0.5352 -3.2368
C 1.7688 1.7001 1.4207
C -1.0405 -1.1678 2.0386
H -1.2528 -0.8413 3.0465
C -1.2198 -0.1590 -2.6317
H -1.3737 -1.1808 -2.9871
H -2.0274 0.5151 1.1213
O -1.6778 0.0210 -1.3159
C -1.4750 -0.4014 0.9689
H -0.2469 -2.3044 -1.5689
C -0.4841 -1.9787 -0.5684
H 0.0181 -2.9367 2.6526
C -0.3269 -2.3433 1.8188
C 1.7704 1.5095 -0.0280
H 0.7639 3.3685 -0.4924
S 0.5463 0.1920 -2.8592
C 0.6433 2.3009 -0.6819
H 1.6476 0.4494 -0.2550
H 0.5003 -3.6488 0.3330
H 2.7290 1.8233 -0.4423
SMILES: C#CCCSSCOc1ccccc1